## Calculated bond dissociation enthalpies (gas phase, 298.15 K, from a machine-learned potential, ±1.9 kJ/mol)

### CSCc1cccs1

bond	radicals formed	bond dissociation enthalpy (kJ/mol)
C-S	C[S] + [CH2]c1cccs1	246
C-S	methyl radical ([CH3]) + [S]Cc1cccs1	317
C-H	CS[CH]c1cccs1 + hydrogen atom ([H])	345
C-H	[CH2]SCc1cccs1 + hydrogen atom ([H])	395
C-C	[CH2]SC + [c]1cccs1	421
C-H	CSCc1c[c]cs1 + hydrogen atom ([H])	482
C-H	CSCc1[c]ccs1 + hydrogen atom ([H])	483
C-H	CSCc1cc[c]s1 + hydrogen atom ([H])	492

### CSCc1ccncc1

bond	radicals formed	bond dissociation enthalpy (kJ/mol)
C-S	C[S] + [CH2]c1ccncc1	260
C-S	methyl radical ([CH3]) + [S]Cc1ccncc1	315
C-H	CS[CH]c1ccncc1 + hydrogen atom ([H])	349
C-H	[CH2]SCc1ccncc1 + hydrogen atom ([H])	395
C-C	[CH2]SC + [c]1ccncc1	399
C-H	CSCc1c[c]ncc1 + hydrogen atom ([H])	448
C-H	CSCc1[c]cncc1 + hydrogen atom ([H])	476

### ClCCSCBr

bond	radicals formed	bond dissociation enthalpy (kJ/mol)
C-Br	[CH2]SCCCl + bromine atom ([Br])	260
C-S	[S]CCCl + [CH2]Br	303
C-S	[CH2]CCl + [S]CBr	312
C-C	[CH2]Cl + [CH2]SCBr	343
C-Cl	chlorine atom ([Cl]) + [CH2]CSCBr	346
C-H	ClCCS[CH]Br + hydrogen atom ([H])	386
C-H	ClC[CH]SCBr + hydrogen atom ([H])	390
C-H	Cl[CH]CSCBr + hydrogen atom ([H])	403

### ClCSCBr

bond	radicals formed	bond dissociation enthalpy (kJ/mol)
C-Br	[CH2]SCCl + bromine atom ([Br])	267
C-S	[CH2]Cl + [S]CBr	306
C-S	[S]CCl + [CH2]Br	311
C-Cl	chlorine atom ([Cl]) + [CH2]SCBr	323
C-H	Cl[CH]SCBr + hydrogen atom ([H])	393
C-H	ClCS[CH]Br + hydrogen atom ([H])	396

### ClCSCC1CC1

bond	radicals formed	bond dissociation enthalpy (kJ/mol)
C-S	[CH2]Cl + [S]CC1CC1	303
C-S	[S]CCl + [CH2]C1CC1	308
C-Cl	chlorine atom ([Cl]) + [CH2]SCC1CC1	323
C-H	Cl[CH]SCC1CC1 + hydrogen atom ([H])	389
C-C	[CH2]SCCl + [CH]1CC1	392
C-H	ClCS[CH]C1CC1 + hydrogen atom ([H])	392
C-H	ClCSC[C]1CC1 + hydrogen atom ([H])	449
C-H	ClCSCC1[CH]C1 + hydrogen atom ([H])	455

### FC(F)(F)CSCBr

bond	radicals formed	bond dissociation enthalpy (kJ/mol)
C-Br	[CH2]SCC(F)(F)F + bromine atom ([Br])	266
C-S	FC(F)(F)C[S] + [CH2]Br	308
C-S	[CH2]C(F)(F)F + [S]CBr	318
C-C	F[C](F)F + [CH2]SCBr	387
C-H	FC(F)(F)CS[CH]Br + hydrogen atom ([H])	395
C-H	FC(F)(F)[CH]SCBr + hydrogen atom ([H])	403
C-F	fluorine atom ([F]) + F[C](F)CSCBr	526